# Geometry (calculated, gas phase, Å, at the energy minimum)

20
C6H12O2
H 1.7566 1.0481 -1.0487
C 1.0507 -0.9592 -0.8121
H 1.0227 1.5591 1.4804
C -0.1111 -1.8968 -1.1002
H -0.2844 2.2758 -0.5873
O -1.2672 -1.6480 -0.3188
C 0.0574 1.1687 1.1725
H -0.9817 -1.3446 0.5516
H -0.8255 1.5307 3.1677
H 1.3403 -1.0629 0.2368
H -1.2279 0.7921 -0.4692
C -1.0065 1.1460 2.1732
O -0.2834 -0.0525 1.8607
H 0.2246 -2.9287 -0.9549
H 1.9025 -1.3106 -1.4000
C 0.8091 0.5119 -1.1491
H -2.0353 1.1520 1.8363
H 0.5194 0.5935 -2.1994
H -0.4173 -1.7974 -2.1436
C -0.2430 1.2230 -0.2961
SMILES: OCCCC[C@H]1CO1

28
C12H14OS
C 2.2338 -0.2548 1.8805
S 1.4617 -1.6926 1.2854
H 2.3943 1.7045 2.5405
C -1.4154 -0.6858 -0.2953
H -1.9465 -1.5934 -2.1622
C 0.2998 1.3827 2.2780
C -1.8015 0.5140 -3.8855
H -1.7281 0.8657 2.3733
H 3.6826 -2.4725 0.7692
C -0.9483 1.6616 -0.3626
C -1.0561 0.4807 0.3737
H -1.1090 2.5950 -2.2807
H -0.6710 -0.5433 2.2184
H -2.3154 -0.3905 -4.2054
H -2.4094 1.3710 -4.1722
C 1.7026 0.9336 2.2264
H 3.3114 -0.3520 1.9499
O 0.0689 2.5238 2.6444
C -1.1935 1.6669 -1.7294
H 2.5086 -3.7784 0.9921
H -1.5037 -1.6118 0.2579
C -1.5546 0.4997 -2.4034
C -1.6640 -0.6748 -1.6639
C 2.8590 -2.8270 1.3835
C -0.8414 0.4769 1.8723
H -0.8626 0.5780 -4.4367
H 3.1802 -2.9600 2.4127
H -0.6824 2.5827 0.1394
SMILES: CS/C=C\C(=O)Cc1ccc(C)cc1

17
C5H7NO4
H 0.5878 1.1722 1.7484
N -0.0915 -1.3726 2.3455
H -0.5279 -2.1429 2.8180
H 0.8757 -1.4410 2.0956
H -1.9642 1.3828 1.1432
O 1.7895 -0.8978 -2.4048
H -0.6457 1.2013 -1.5816
O 0.4277 0.3406 -3.6834
C -0.1822 0.7434 1.0942
C 0.8873 -0.1026 -2.4966
C 0.4948 0.1889 -0.1234
H 0.9568 -0.1022 -4.3586
O -2.0727 -0.3124 2.0903
O -1.1301 1.7140 0.7758
C -0.8751 -0.3751 1.8879
C 0.1511 0.5055 -1.3702
H 1.3187 -0.5022 0.0198
SMILES: NC(=O)[C@H](O)/C=C/C(=O)O

42
C16H19FN4OS
C -3.3556 0.2606 0.3931
C -0.0878 -0.7012 1.0812
C 2.1801 -1.3868 -1.5025
F 3.5648 -4.6225 -0.9890
S -2.4314 -2.3095 1.1393
N 1.2596 -0.5234 -1.9765
H -0.1540 -2.8504 1.1865
H 0.3352 1.6575 -2.6597
H -2.8648 2.6350 2.1095
H -4.2295 0.3640 1.0394
H -2.6478 -1.2727 -0.9757
C 2.2866 -2.7851 -1.6042
C -2.1756 2.3306 1.3224
C 3.3758 -3.3037 -0.9567
C -0.7818 0.5098 0.4578
H 4.9813 -0.8075 0.3934
H -0.9329 0.3062 -0.6082
H -0.6053 -2.1949 -0.3825
H 0.9622 -0.7206 0.7775
C -0.7229 2.6753 1.6271
C 0.1916 2.5155 -0.7013
H 1.5856 -3.4087 -2.1350
C 4.2194 -1.3311 -0.1679
H -0.4693 2.3637 2.6417
N 4.3147 -2.6387 -0.2648
H -3.5493 0.8680 -0.4970
H -0.0985 -0.5897 2.1686
C 1.0072 1.8750 -1.8345
H 1.0660 1.5764 0.9734
C -2.1444 0.8145 1.1292
N 1.7070 0.6455 -1.5263
C 0.0574 1.8174 0.6304
H -0.4974 3.7343 1.5240
C -3.2215 -1.1965 -0.0508
C 3.1469 -0.6568 -0.7815
H -2.1169 0.3515 2.1189
H -2.4816 2.8250 0.3980
H -4.2040 -1.6211 -0.2523
H 1.7410 2.6105 -2.1541
C -0.6962 -2.0419 0.6954
N 2.8151 0.6538 -0.8171
O -0.3288 3.5723 -0.9693
SMILES: O=C(Cn1nc2cnc(F)cc2n1)[C@H]1CC[C@H]2CCSCC[C@@H]21

42
C16H19FN4OS
C 0.1542 0.5996 -1.8623
H 0.6394 2.0685 0.5910
H 2.2640 1.7224 2.2338
H 2.2801 -2.9333 -0.3413
C -2.9044 -0.1478 0.6173
N -2.7288 0.4550 -0.5759
H 2.8226 -0.4625 -0.7190
H 0.8220 -1.9238 -2.4505
H 2.1003 1.9184 -0.3781
N -2.0574 1.5537 -0.2443
C 2.2130 -1.8679 1.4985
H -1.4257 3.4350 -0.7966
C -2.3129 0.6548 1.6134
C 0.7828 0.2108 -0.4873
H 0.7667 0.0923 -3.8989
C -3.5299 -1.3573 0.9703
H 3.2928 -1.7039 1.4877
C 1.4152 1.3695 0.2757
H 2.5208 -1.5896 -2.7858
H -0.7498 -0.0025 -1.9857
H 2.0240 -2.7449 2.1178
C 1.7038 -2.1039 0.0807
H 0.6587 -2.4243 0.1111
H -4.0047 -2.0209 0.2664
C 1.1820 0.1549 -2.8945
H 3.2129 0.6220 1.2578
H 0.0083 -0.2184 0.1493
C -0.2652 2.0390 -1.9449
H -2.3404 2.5376 -2.0297
H -1.8794 0.8166 3.7471
C -2.3373 0.2366 2.9578
O 0.3425 2.8902 -2.5498
C 1.6214 -1.1883 -2.3204
C -1.5740 2.4652 -1.2602
C 1.8198 -0.8898 -0.8316
H 2.0157 0.8584 -2.9200
N -1.7767 1.7471 1.0278
N -2.9193 -0.8955 3.2825
C 2.1925 0.9084 1.5141
F -4.0439 -2.7594 2.7472
C -3.4810 -1.6319 2.3101
S 1.4755 -0.4901 2.4195
SMILES: O=C(Cn1nc2cnc(F)cc2n1)[C@H]1CC[C@@H]2CCSCC[C@H]21

42
C16H19FN4OS
C 1.1097 1.4326 -0.3523
C 2.9755 -0.4130 -0.1143
N 1.3477 -1.9844 0.7246
H 1.1007 1.3898 0.7367
H -2.3641 -1.4033 0.7979
C -2.3537 -0.3043 -2.7717
H 3.9300 -0.1147 0.3127
H 1.2568 -0.4907 4.8851
H -1.2372 3.0675 -0.8002
C -0.5332 -2.9401 3.6914
C 0.9225 2.8707 -0.8712
S -3.1791 -1.0250 -1.3349
N -0.0426 -2.0535 4.5723
H -1.1357 -1.8393 -0.3826
H 1.6954 3.0841 -1.6080
H -2.0940 1.6740 -3.5722
H 0.1130 1.3358 -2.8938
C -0.1972 -3.0849 2.3721
H 0.2928 -0.3699 -1.3057
C -1.8575 -1.0679 -0.1084
H -0.6523 -3.8334 1.7438
H -1.4800 -0.9027 -3.0373
C 1.3098 -1.2233 2.8283
F -1.4555 -3.7541 4.2041
N 2.1688 -0.9643 0.9526
H 3.1347 -1.2002 -0.8447
C -2.0027 1.1731 -2.6053
H -1.8289 1.0564 0.3004
C -0.6023 1.4584 -2.0727
H -3.0839 -0.4327 -3.5703
H 1.0124 3.5998 -0.0683
O 3.0172 1.1967 -1.8000
C -0.4510 2.8783 -1.5358
C -1.1172 0.2390 0.1639
H -2.7484 1.6293 -1.9511
C 2.3971 0.8117 -0.8372
C -0.0824 0.5812 -0.9157
C 0.8698 -1.1990 4.1654
H -0.5424 3.6347 -2.3148
H -0.5972 0.1175 1.1181
C 0.7767 -2.1713 1.9318
N 2.2081 -0.4586 2.1670
SMILES: O=C(Cn1nc2cnc(F)cc2n1)[C@H]1CC[C@@H]2CCSCC[C@@H]21